## Calculated proton affinities (gas phase, 298.15 K, ±2 kJ/mol)

### c1ncc2c(n1)CCS2

| ion formed | atom | proton affinity (kJ/mol) |
| --- | --- | --- |
| c1nc2c(c[nH+]1)SCC2 | N | 914.8 |
| c1ncc2c([nH+]1)CCS2 | N | 902.6 |
| c1ncc2c(n1)CC[SH+]2 | S | 792.7 |

### c1ncc2c(n1)NCC2

| ion formed | atom | proton affinity (kJ/mol) |
| --- | --- | --- |
| c1nc2c(c[nH+]1)CCN2 | N | 970.7 |
| c1ncc2c([nH+]1)NCC2 | N | 934.8 |
| c1ncc2c(n1)[NH2+]CC2 | N | 863.3 |

### c1ncc2c(n1)NCN2

| ion formed | atom | proton affinity (kJ/mol) |
| --- | --- | --- |
| c1nc2c(c[nH+]1)NCN2 | N | 977.7 |
| c1ncc2c([nH+]1)NCN2 | N | 937.0 |
| c1ncc2c(n1)NC[NH2+]2 | N | 856.3 |
| c1ncc2c(n1)[NH2+]CN2 | N | 852.6 |

### c1ncc2c(n1)SCC2

| ion formed | atom | proton affinity (kJ/mol) |
| --- | --- | --- |
| c1nc2c(c[nH+]1)CCS2 | N | 929.2 |
| c1ncc2c([nH+]1)SCC2 | N | 913.9 |
| c1ncc2c(n1)[SH+]CC2 | S | 791.0 |

### c1ncc2ncsc2n1

| ion formed | atom | proton affinity (kJ/mol) |
| --- | --- | --- |
| c1nc2scnc2c[nH+]1 | N | 896.4 |
| c1ncc2ncsc2[nH+]1 | N | 871.2 |
| c1ncc2[nH+]csc2n1 | N | 861.7 |

### c1ncc2nnoc2n1

| ion formed | atom | proton affinity (kJ/mol) |
| --- | --- | --- |
| c1ncc2[nH+]noc2n1 | N | 755.7 |
| c1ncc2n[nH+]oc2n1 | N | 737.6 |

### c1ncc2nnsc2n1

| ion formed | atom | proton affinity (kJ/mol) |
| --- | --- | --- |
| c1nc2snnc2c[nH+]1 | N | 859.8 |
| c1ncc2nnsc2[nH+]1 | N | 841.0 |
| c1ncc2[nH+]nsc2n1 | N | 825.0 |
| c1ncc2n[nH+]sc2n1 | N | 812.0 |